# Enthalpies of isomers, calculated (gas phase, 298.15 K)

## C8H9ClO2 (±2 kJ/mol)

isomer	relative enthalpy (kJ/mol)
COc1ccc([C@H](O)Cl)cc1	0.0
C#CC[C@H](O)/C=C/C(=O)CCl	200.6

## C9H12F3N5O4S (±4 kJ/mol)

isomer	relative enthalpy (kJ/mol)
CS(=O)(=O)[C@H]1C[C@@H](NC(=O)Nc2cnno2)CN1C(F)(F)F	0.0
O=S(=O)(N[C@]1(O)NCCC[C@H]1OC(F)(F)F)c1ccnnn1	90.4

## C9H17NO (±2 kJ/mol)

isomer	relative enthalpy (kJ/mol)
CC(=O)C/C=N/CC(C)(C)C	0.0
C=CCC(=O)N(C)CC(C)C	4.6
CC(C)(C)C/C=C/C(=O)CN	9.2
CC(C)C/C=C/C(=O)CCN	14.5
CC(C)CC(=O)/C=C/CCN	19.2
CCC(=O)N(C)CC1CCC1	24.9
CCCC(=O)N(C)CC1CC1	33.7
CCCC(=O)/C=C/CN(C)C	70.6
CCC/C=C/C(=O)CN(C)C	74.4
CN(C)CC(=O)CC1CCC1	103.7
C=C[C@H](CN)O/C=C/C(C)C	118.0
C=C[C@H](O/C=C/CN)C(C)C	121.4

## C16H24N2O2S (±4 kJ/mol)

isomer	relative enthalpy (kJ/mol)
Nc1ccoc1N[C@H](O)[C@H]1CS[C@@H]2C[C@H]3CC[C@H]3C[C@H]2C1	0.0
O=C(Cc1ccns1)[C@]12CCNCC[C@H]1CCCCOC2	19.8
CO[C@H](C)Oc1cscc1/C=N/[C@@H]1CC[C@H]2CNC[C@H]2C1	27.2

## C4H6F2 (±0.7 kJ/mol)

isomer	relative enthalpy (kJ/mol)
F[C@H]1CC[C@@H]1F	0.0
F[C@H]1CC[C@H]1F	16.3

## C4H6ClNO (±1.4 kJ/mol)

isomer	relative enthalpy (kJ/mol)
N#CCC[C@H](O)Cl	0.0
C/N=C(\Cl)CC=O	57.8
C/N=C(/C=O)CCl	81.8
O=CC/C=N/CCl	84.8
O=CC/N=C/CCl	88.3